Calculated positions (Å), a relaxed molecule. Atoms in no particular order

atom x y z
C1 1.484 -0.800 -3.982
H2 1.116 1.294 -3.728
H3 1.410 -0.891 1.133
H4 -2.498 -1.456 0.724
H5 1.887 -1.901 -2.448
H6 -0.141 0.269 -1.803
O7 2.174 -1.872 -3.366
C8 -1.050 -0.226 1.801
C9 1.617 0.200 -0.689
H10 -4.512 -0.690 1.859
H11 -3.508 0.466 2.894
H12 2.701 0.258 -0.697
C13 -0.518 1.211 3.775
C14 1.593 0.486 -3.169
C15 0.941 0.328 -1.830
O16 -0.400 -0.105 0.540
H17 2.647 0.736 -3.048
C18 1.001 0.011 0.657
C19 -3.545 -0.284 2.116
C20 -2.443 -0.703 1.500
H21 -0.518 2.166 4.281
H22 -0.532 -0.992 2.394
H23 0.430 -1.056 -4.134
C24 -1.017 1.074 2.548
H25 1.943 -0.668 -4.960
H26 -0.105 0.365 4.308
H27 -1.429 1.924 2.018
H28 1.265 0.856 1.305

Bonds of each atom but hydrogen, with their lengths:
C1: O7 1.416, C14 1.525, H23 1.095, H25 1.088
O7: C1 1.416, H5 0.962
C8: O16 1.424, C20 1.503, H22 1.099, C24 1.500
C9: H12 1.086, C15 1.332, C18 1.492
C13: H21 1.081, C24 1.332, H26 1.082
C14: C1 1.525, H2 1.092, C15 1.498, H17 1.090
C15: H6 1.084, C9 1.332, C14 1.498
O16: C8 1.424, C18 1.411
C18: H3 1.099, C9 1.492, O16 1.411, H28 1.097
C19: H10 1.080, H11 1.081, C20 1.330
C20: H4 1.083, C8 1.503, C19 1.330
C24: C8 1.500, C13 1.332, H27 1.083

Double bonds: C9=C15, C13=C24, C19=C20

SMILES: C=CC(C=C)OC/C=C/CCO

Atoms in the order of the SMILES: C19, C20, C8, C24, C13, O16, C18, C9, C15, C14, C1, O7